Proton affinities, computed (isolated molecules, 298.15 K, machine-learned potential, ±1.9 kJ/mol)

Nc1cc[nH]n1:

ion formed: atom | proton affinity (kJ/mol)
Nc1cc[nH][nH+]1: N | 922
[NH3+]c1cc[nH]n1: N | 881

NC(=O)c1cocn1:

NC(=[OH+])c1cocn1: O | 872
NC(=O)c1coc[nH+]1: N | 864

CC(C)(C)CS(N)(=O)=O:

CC(C)(C)CS(N)(=O)=[OH+]: O | 808

C#CC1CC(CC)CO1:

C#CC1CC(CC)C[OH+]1: O | 836

NCNC(N)=S:

NCNC(N)=[SH+]: S | 931
NC(=S)NC[NH3+]: N | 930